# Computed electron affinities of radicals (isolated molecules, 298.15 K, machine-learned potential, ±0.5 kcal/mol)

radical,anion,electron affinity (kcal/mol)
C#CCC([NH])(O)CC=C,C#CCC([NH-])(O)CC=C,40.7
OB(O)C1[N]SCC1N(Cn1cnnc1Br)C(F)F,OB(O)C1[N-]SCC1N(Cn1cnnc1Br)C(F)F,42.0
C#C[C](O)C(=O)OCS,C#C[C-](O)C(=O)OCS,42.7
C#CCC(N)([O])CC=C,C#CCC(N)([O-])CC=C,57.2
CC1=Cc2cccc(CN)c2[N]1,Cc1cc2cccc(CN)c2[n-]1,58.9
C#Cc1cccc2c1[N]C(C(C)(C)C)=C2,C#Cc1cccc2cc(C(C)(C)C)[n-]c12,62.0
C#CC(O)C(=O)OC[S],C#CC(O)C(=O)OC[S-],63.0
C#CC([O])C(=O)OCS,C#CC([O-])C(=O)OCS,66.0
COCCCB([O])O,COCCCB([O-])O,71.0
[C]#Cc1cccc2cc(C(C)(C)C)[nH]c12,[C-]#Cc1cccc2cc(C(C)(C)C)[nH]c12,72.6
[C]#CCC(N)(O)CC=C,[C-]#CCC(N)(O)CC=C,78.3
[C]#CC(O)C(=O)OCS,[C-]#CC(O)C(=O)OCS,82.2
[O]B(O)C1NSCC1N(Cn1cnnc1Br)C(F)F,[O-]B(O)C1NSCC1N(Cn1cnnc1Br)C(F)F,89.3